Bond lengths and angles of CCC=C=CCc1ccccc1, calculated (gas phase, atoms numbered as in the SMILES, hydrogens last):

{"bond": "C1-C2", "length_angstrom": 1.519}
{"bond": "C2-C3", "length_angstrom": 1.507}
{"bond": "C3=C4", "length_angstrom": 1.309}
{"bond": "C4=C5", "length_angstrom": 1.309}
{"bond": "C5-C6", "length_angstrom": 1.510}
{"bond": "C6-C7", "length_angstrom": 1.508}
{"bond": "C7:C8", "length_angstrom": 1.395}
{"bond": "C8:C9", "length_angstrom": 1.389}
{"bond": "C9:C10", "length_angstrom": 1.392}
{"bond": "C10:C11", "length_angstrom": 1.390}
{"bond": "C11:C12", "length_angstrom": 1.392}
{"bond": "C12:C7", "length_angstrom": 1.393}

{"angle": "C1-C2-C3", "value_degrees": 113.9}
{"angle": "C2-C3-C4", "value_degrees": 124.6}
{"angle": "C3-C4-C5", "value_degrees": 179.2}
{"angle": "C4-C5-C6", "value_degrees": 124.0}
{"angle": "C5-C6-C7", "value_degrees": 111.4}
{"angle": "C6-C7-C8", "value_degrees": 120.3}
{"angle": "C6-C7-C12", "value_degrees": 120.9}
{"angle": "C8-C7-C12", "value_degrees": 118.7}
{"angle": "C7-C8-C9", "value_degrees": 120.8}
{"angle": "C8-C9-C10", "value_degrees": 120.1}
{"angle": "C9-C10-C11", "value_degrees": 119.6}
{"angle": "C10-C11-C12", "value_degrees": 120.1}
{"angle": "C11-C12-C7", "value_degrees": 120.8}